Bonds broken and formed, calculated (isolated molecules, 298.15 K, bond dissociation enthalpies in kJ/mol, ±2 kJ/mol):

CCOc1ccccc1CC(N)=O + Cl → NC(=O)CCl + CCOc1ccccc1
Broken: C-C in CCOc1ccccc1CC(N)=O 423, Cl-H in Cl 431
Formed: C-Cl in NC(=O)CCl 336, C-H in CCOc1ccccc1 471
ΔH = 854 - 807 = 47 kJ/mol